# Calculated reaction enthalpies from bond strengths (gas phase, 298.15 K, bond dissociation enthalpies in kJ/mol, ±2 kJ/mol)

NCC(CC1CCC1)C(N)=O + C → CCN + NC(=O)CCC1CCC1
Broken: C-C in NCC(CC1CCC1)C(N)=O 324, C-H in C 438
Formed: C-C in CCN 345, C-H in NC(=O)CCC1CCC1 393
ΔH = 762 - 738 = 24 kJ/mol